## Conformers (computed, gas phase, atoms numbered as in the SMILES, hydrogens last, from a machine-learned potential, ±0.1 kcal/mol)

### C[Si](C)(C)/C=C\CCO

conformer,shape,ΔE (kcal/mol)
1,C1-Si2-C5-C6 -58°; C5-C6-C7-C8 -114°; C6-C7-C8-O9 65°; C7-C8-O9-H25 -50°,0.00
2,C1-Si2-C5-C6 -57°; C5-C6-C7-C8 111°; C6-C7-C8-O9 176°; C7-C8-O9-H25 179°,1.27
3,C1-Si2-C5-C6 -177°; C5-C6-C7-C8 111°; C6-C7-C8-O9 175°; C7-C8-O9-H25 64°,1.48
4,C1-Si2-C5-C6 60°; C5-C6-C7-C8 122°; C6-C7-C8-O9 63°; C7-C8-O9-H25 -176°,1.66

### C[Si](C)(C)/C=C\CO

conformer,shape,ΔE (kcal/mol)
1,C1-Si2-C5-C6 -174°; C5-C6-C7-O8 114°; C6-C7-O8-H22 -54°,0.00
2,C1-Si2-C5-C6 179°; C5-C6-C7-O8 -129°; C6-C7-O8-H22 -172°,1.24

### C[Si](C)(C)/C=C\c1ccco1

conformer,shape,ΔE (kcal/mol)
1,C1-Si2-C5-C6 180°; C5-C6-C7-C8 -180°,0.00
2,C1-Si2-C5-C6 -58°; C5-C6-C7-C8 -6°,2.10
3,C1-Si2-C5-C6 166°; C5-C6-C7-C8 18°,2.18